## Electron affinities of radicals, calculated (gas phase, 298.15 K, from a machine-learned potential, ±2 kJ/mol)

| radical | anion | electron affinity (kJ/mol) |
| --- | --- | --- |
| CNC(=O)[CH]OP(=O)(OC)OC | CNC(=O)[CH-]OP(=O)(OC)OC | 164.3 |
| CNC(=O)[CH]P(C)C | CNC(=O)[CH-]P(C)C | 183.5 |
| [CH2]S(=O)CC(=O)NC | [CH2-]S(=O)CC(=O)NC | 214.1 |
| CNC(=O)[CH]c1ccc(C(F)(F)F)cc1 | CNC(=O)[CH-]c1ccc(C(F)(F)F)cc1 | 224.3 |
| CNC(=O)[CH]c1ccc(C#N)cc1 | CNC(=O)[CH-]c1ccc(C#N)cc1 | 232.7 |
| CNC(=O)[CH]S(C)=O | CNC(=O)[CH-]S(C)=O | 237.3 |
| C[N]C(=O)CP(C)C | C[N-]C(=O)CP(C)C | 269.4 |
| C[N]C(=O)COOC | C[N-]C(=O)COOC | 277.1 |
| C[N]C(=O)COP(=O)(OC)OC | C[N-]C(=O)COP(=O)(OC)OC | 295.0 |
| C[N]C(=O)Cc1ccc(C(F)(F)F)cc1 | C[N-]C(=O)Cc1ccc(C(F)(F)F)cc1 | 296.5 |
| C[N]C(=O)Cc1ccc(C#N)cc1 | C[N-]C(=O)Cc1ccc(C#N)cc1 | 303.9 |
| C[N]C(=O)CS(C)=O | C[N-]C(=O)CS(C)=O | 306.2 |
| C[N]C(=O)CO[N+](=O)[O-] | C[N-]C(=O)CO[N+](=O)[O-] | 310.0 |
| C[N]C(=O)C[N+](=O)[O-] | C[N-]C(=O)C[N+](=O)[O-] | 324.0 |